Computed isomers (gas phase, 298.15 K):

C11H16N6O2S3 (±0.3 kcal/mol)

isomer: enthalpy above the lowest of these (kcal/mol)
- CS[C@@H]1Cc2nsnc2C[C@]1(O)C(N)(N)OCc1ncns1: 0.0
- CS[C@@H]1Cc2nsnc2C[C@@]1(O)C(N)(N)OCc1ncns1: 1.8

C8H8F3N3O2 (±0.7 kcal/mol)

- COC(=O)c1cnc(C)nc1NC(F)(F)F: 0.0
- Nc1ccc(NC(=O)NOC(F)(F)F)cc1: 34.4
- NNc1cccc(/C(=N/O)OC(F)(F)F)c1: 76.9
- O=[N+]([O-])[C@@H]1CNCc2c[nH]c(C(F)(F)F)c21: 84.0

C13H10O (±0.2 kcal/mol)

- C#CC(=O)/C(=C/C=C)c1ccccc1: 0.0
- C#CC(=O)/C(=C\C=C)c1ccccc1: 2.1